Calculated geometry and vibrations (gas phase, Å, at the energy minimum)

Cc1ncc(CS[C@H]2CC[C@H]3CSC[C@@H]32)c(CN)c1O, C15H22N2OS2

Frequencies (harmonic, cm-1): 14, 22, 34, 52, 72, 96, 104, 118, 126, 145, 160, 184, 219, 247, 281, 287, 304, 321, 340, 358, 381, 392, 432, 444, 484, 501, 521, 539, 564, 591, 605, 626, 672, 715, 716, 731, 754, 774, 779, 818, 845, 862, 889, 891, 907, 914, 922, 946, 953, 982, 1009, 1017, 1038, 1055, 1060, 1073, 1075, 1089, 1094, 1131, 1138, 1160, 1169, 1181, 1192, 1227, 1230, 1248, 1256, 1258, 1269, 1272, 1292, 1309, 1316, 1321, 1322, 1327, 1338, 1362, 1393, 1394, 1401, 1416, 1423, 1459, 1479, 1486, 1490, 1491, 1496, 1501, 1504, 1511, 1536, 1615, 1653, 1656, 2997, 3013, 3038, 3046, 3046, 3047, 3053, 3057, 3058, 3060, 3095, 3099, 3108, 3109, 3116, 3121, 3126, 3152, 3157, 3446, 3492, 3582
Zero-point energy: 935.4 kJ/mol
Entropy at 298.15 K (vibrations below 60 cm^-1 counted as 60): 607.1 J/(mol K)
Rotational constants (GHz): 0.426, 0.168, 0.164

42
Cc1ncc(CS[C@H]2CC[C@H]3CSC[C@@H]32)c(CN)c1O C15H22N2OS2
C -4.1773 -2.2203 0.4873
C -3.3048 -1.1162 -0.0200
N -2.7627 -1.2329 -1.2290
C -1.9710 -0.2479 -1.6674
C -1.6932 0.9104 -0.9543
C -0.7265 1.9058 -1.5219
S 0.8311 1.9885 -0.5806
C 1.3515 0.2643 -0.6829
C 1.8007 -0.2169 -2.0924
C 3.1359 -0.9798 -1.8837
C 3.1348 -1.2697 -0.3889
C 4.4047 -1.5492 0.3857
S 3.9762 -1.1217 2.1223
C 2.4423 -0.2107 1.6833
C 2.5716 0.0172 0.1940
C -2.2854 1.0616 0.3063
C -2.1311 2.2933 1.1570
N -1.7122 1.9100 2.5143
C -3.0753 0.0163 0.7780
O -3.6540 0.0584 2.0026
H -5.1830 -1.8547 0.6935
H -4.2225 -3.0098 -0.2566
H -3.7888 -2.6175 1.4247
H -1.5325 -0.3917 -2.6485
H -1.1164 2.9231 -1.5076
H -0.5011 1.6560 -2.5582
H 0.5233 -0.3507 -0.3238
H 1.0388 -0.8686 -2.5195
H 1.9267 0.6283 -2.7681
H 3.9826 -0.3353 -2.1276
H 3.2057 -1.8714 -2.5037
H 2.4136 -2.0676 -0.1759
H 4.7185 -2.5896 0.3530
H 5.2229 -0.9147 0.0461
H 1.5713 -0.8254 1.9126
H 2.4026 0.7067 2.2659
H 3.3106 0.8086 0.0178
H -3.1077 2.7753 1.2461
H -1.4478 3.0008 0.6904
H -1.6853 2.7222 3.1161
H -0.7705 1.5372 2.4765
H -3.1162 0.6786 2.5370

Cc1ncc(CS[C@H]2CCC[C@H]3CCC[C@H]32)c2c1C[C@H](C(F)F)C2, C20H27F2NS

Frequencies (harmonic, cm-1): 14, 21, 25, 49, 65, 68, 75, 81, 97, 109, 122, 164, 182, 223, 225, 247, 250, 257, 283, 309, 322, 340, 352, 378, 400, 408, 456, 491, 494, 512, 523, 560, 580, 586, 590, 620, 634, 662, 718, 754, 771, 774, 775, 798, 809, 835, 878, 895, 901, 906, 910, 918, 925, 941, 944, 949, 959, 982, 998, 1021, 1042, 1052, 1057, 1059, 1070, 1075, 1081, 1096, 1113, 1114, 1139, 1144, 1156, 1173, 1182, 1192, 1211, 1221, 1228, 1239, 1244, 1247, 1258, 1261, 1272, 1283, 1290, 1297, 1302, 1313, 1323, 1330, 1330, 1335, 1342, 1346, 1355, 1358, 1374, 1381, 1392, 1400, 1406, 1407, 1443, 1449, 1473, 1483, 1487, 1488, 1490, 1492, 1494, 1497, 1499, 1507, 1513, 1523, 1627, 1640, 3017, 3018, 3022, 3028, 3035, 3036, 3037, 3042, 3047, 3055, 3056, 3057, 3067, 3072, 3076, 3077, 3084, 3086, 3094, 3097, 3098, 3098, 3103, 3109, 3117, 3146, 3154
Zero-point energy: 1152.4 kJ/mol
Entropy at 298.15 K (vibrations below 60 cm^-1 counted as 60): 662.7 J/(mol K)
Rotational constants (GHz): 0.398, 0.109, 0.100

51
Cc1ncc(CS[C@H]2CCC[C@H]3CCC[C@H]32)c2c1C[C@H](C(F)F)C2 C20H27F2NS
C 0.8411 -1.8792 4.4187
C 1.0576 -1.7094 2.9459
N 1.9375 -0.7839 2.5489
C 2.1386 -0.6203 1.2362
C 1.4942 -1.3380 0.2313
C 1.7458 -1.0490 -1.2136
S 0.3430 -0.2233 -2.0261
C 0.2569 1.3111 -1.0567
C 1.4282 2.2487 -1.3265
C 1.2725 3.5401 -0.5284
C -0.0342 4.2328 -0.8932
C -1.2410 3.3349 -0.6280
C -2.5130 3.8823 -1.2733
C -2.4007 3.4764 -2.7565
C -1.4382 2.2651 -2.7913
C -1.0965 1.9703 -1.3195
C 0.5828 -2.3002 0.6590
C 0.3719 -2.4904 2.0153
C -0.6511 -3.5700 2.2521
C -0.7339 -4.2782 0.8831
C 0.2124 -5.4521 0.8613
F 0.1830 -6.0618 -0.3546
F -0.1733 -6.3850 1.7742
C -0.2872 -3.2229 -0.1492
H 1.1834 -2.8608 4.7505
H 1.3916 -1.1146 4.9582
H -0.2175 -1.8041 4.6690
H 2.8654 0.1386 0.9653
H 2.6459 -0.4484 -1.3364
H 1.8829 -1.9689 -1.7829
H 0.2828 1.0170 -0.0029
H 1.4765 2.4752 -2.3942
H 2.3656 1.7544 -1.0667
H 1.2802 3.3104 0.5416
H 2.1206 4.1993 -0.7183
H -0.1496 5.1636 -0.3346
H -0.0062 4.5054 -1.9530
H -1.3524 3.2086 0.4523
H -3.3840 3.4058 -0.8202
H -2.6201 4.9590 -1.1382
H -2.0000 4.2968 -3.3504
H -3.3752 3.2322 -3.1752
H -0.5360 2.5071 -3.3531
H -1.8822 1.3964 -3.2746
H -1.8703 1.3092 -0.9179
H -1.6168 -3.1334 2.5168
H -0.3819 -4.2561 3.0550
H -1.7280 -4.6705 0.6739
H 1.2480 -5.1825 1.0757
H 0.2231 -3.6657 -1.0047
H -1.1423 -2.6719 -0.5440

Cc1ncc(CS[C@H]2CCC[C@H]3CCC[C@@H]32)c2c1C[C@H](C(F)F)C2, C20H27F2NS

Frequencies (harmonic, cm-1): 12, 16, 25, 49, 65, 68, 78, 80, 82, 104, 122, 162, 170, 217, 224, 239, 248, 262, 280, 320, 323, 347, 367, 383, 401, 419, 456, 474, 491, 502, 513, 524, 560, 562, 582, 589, 627, 633, 720, 755, 767, 772, 775, 788, 825, 865, 872, 891, 897, 903, 918, 919, 934, 942, 949, 959, 964, 985, 998, 1026, 1043, 1052, 1059, 1076, 1080, 1090, 1095, 1111, 1119, 1132, 1138, 1144, 1155, 1168, 1181, 1183, 1210, 1217, 1234, 1239, 1244, 1253, 1257, 1260, 1268, 1280, 1290, 1294, 1311, 1313, 1322, 1327, 1330, 1335, 1341, 1342, 1349, 1366, 1370, 1379, 1392, 1400, 1407, 1408, 1443, 1449, 1473, 1483, 1486, 1486, 1490, 1492, 1493, 1499, 1499, 1502, 1513, 1520, 1626, 1639, 2972, 2985, 3014, 3017, 3022, 3028, 3033, 3036, 3036, 3041, 3054, 3055, 3064, 3070, 3075, 3076, 3081, 3090, 3093, 3097, 3097, 3102, 3103, 3107, 3116, 3146, 3154
Zero-point energy: 1150.9 kJ/mol
Entropy at 298.15 K (vibrations below 60 cm^-1 counted as 60): 665.4 J/(mol K)
Rotational constants (GHz): 0.370, 0.115, 0.109

51
Cc1ncc(CS[C@H]2CCC[C@H]3CCC[C@@H]32)c2c1C[C@H](C(F)F)C2 C20H27F2NS
C -3.3523 1.2586 2.9947
C -1.9336 0.9926 2.5931
N -1.1995 2.0302 2.1778
C 0.0682 1.8063 1.8121
C 0.6970 0.5637 1.8235
C 2.1082 0.4010 1.3563
S 2.2290 -0.5008 -0.2176
C 1.3020 0.6088 -1.3142
C 2.0520 1.9114 -1.5956
C 1.3068 2.8008 -2.5925
C 1.0085 2.0629 -3.8976
C 0.2553 0.7845 -3.5885
C -0.0543 -0.1746 -4.7312
C -0.3898 -1.5074 -4.0217
C 0.1641 -1.3734 -2.5799
C 1.0264 -0.1137 -2.6215
C -0.0783 -0.5078 2.2602
C -1.3897 -0.2909 2.6515
C -2.0429 -1.5803 3.0743
C -0.8423 -2.5298 3.2714
C -0.4010 -2.4983 4.7131
F -1.3848 -2.9851 5.5184
F 0.6826 -3.3021 4.8929
C 0.2743 -1.9658 2.3692
H -3.5093 1.0208 4.0478
H -4.0435 0.6427 2.4179
H -3.5863 2.3060 2.8311
H 0.6223 2.6807 1.4872
H 2.6872 -0.2016 2.0568
H 2.6006 1.3686 1.2688
H 0.3446 0.8249 -0.8275
H 3.0379 1.6559 -1.9940
H 2.2179 2.4598 -0.6666
H 1.8951 3.6990 -2.7860
H 0.3638 3.1309 -2.1468
H 0.4348 2.7013 -4.5723
H 1.9458 1.8152 -4.4064
H -0.6896 1.0518 -3.0952
H 0.8386 -0.2872 -5.3508
H -0.8587 0.1750 -5.3771
H -1.4652 -1.6788 -4.0057
H 0.0575 -2.3527 -4.5416
H -0.6508 -1.2180 -1.8682
H 0.7124 -2.2552 -2.2544
H 1.9900 -0.3530 -3.0922
H -2.7021 -1.9532 2.2870
H -2.6466 -1.4872 3.9769
H -1.0830 -3.5659 3.0388
H -0.1404 -1.5000 5.0694
H 0.2514 -2.4245 1.3793
H 1.2696 -2.1464 2.7754

Cc1ncc(Cc2ncno2)c2c1ccn2CN, C12H13N5O

Frequencies (harmonic, cm-1): 16, 42, 54, 78, 84, 138, 151, 178, 215, 228, 247, 265, 307, 336, 369, 397, 444, 511, 534, 567, 582, 612, 641, 645, 663, 686, 720, 735, 765, 790, 806, 874, 881, 914, 916, 919, 922, 934, 958, 973, 1023, 1027, 1051, 1059, 1106, 1143, 1165, 1183, 1207, 1220, 1232, 1240, 1263, 1283, 1322, 1349, 1378, 1385, 1401, 1405, 1414, 1428, 1443, 1480, 1489, 1493, 1500, 1520, 1527, 1567, 1623, 1626, 1628, 1670, 3038, 3050, 3086, 3096, 3101, 3151, 3154, 3168, 3238, 3264, 3275, 3498, 3595
Zero-point energy: 649.9 kJ/mol
Entropy at 298.15 K (vibrations below 60 cm^-1 counted as 60): 521.1 J/(mol K)
Rotational constants (GHz): 0.733, 0.315, 0.245

31
Cc1ncc(Cc2ncno2)c2c1ccn2CN C12H13N5O
C -0.6812 -1.5424 -3.9125
C -0.7137 -0.7169 -2.6640
N -0.9573 0.5812 -2.7791
C -1.0158 1.3193 -1.6537
C -0.8236 0.8670 -0.3590
C -0.9981 1.8497 0.7656
C 0.2753 2.4005 1.3126
N 1.4756 1.9114 1.2702
C 2.1919 2.8673 1.9509
N 1.4986 3.8770 2.3833
O 0.1997 3.5695 1.9550
C -0.5374 -0.5052 -0.2422
C -0.5015 -1.3033 -1.4068
C -0.2442 -2.6493 -0.9983
C -0.1346 -2.6196 0.3586
N -0.3199 -1.3347 0.8360
C 0.0612 -0.9897 2.2074
N 1.4730 -0.9071 2.4608
H -1.5321 -2.2245 -3.9432
H 0.2250 -2.1468 -3.9567
H -0.7223 -0.8899 -4.7793
H -1.2472 2.3681 -1.8042
H -1.5725 1.4223 1.5898
H -1.5823 2.6961 0.4043
H 3.2520 2.8061 2.1237
H -0.1699 -3.5206 -1.6249
H 0.0605 -3.4191 1.0545
H -0.3722 -1.7527 2.8516
H -0.3986 -0.0414 2.4619
H 1.9283 -1.7861 2.2581
H 1.8834 -0.1864 1.8796

Cc1ncc(F)cc1N, C6H7FN2

Frequencies (harmonic, cm-1): 135, 173, 226, 297, 318, 327, 366, 472, 473, 492, 559, 587, 638, 732, 740, 768, 879, 892, 983, 1026, 1058, 1098, 1182, 1251, 1260, 1305, 1330, 1408, 1466, 1494, 1497, 1526, 1634, 1650, 1671, 3022, 3082, 3157, 3200, 3201, 3573, 3678
Zero-point energy: 327.9 kJ/mol
Entropy at 298.15 K (vibrations below 60 cm^-1 counted as 60): 362.8 J/(mol K)
Rotational constants (GHz): 3.135, 1.327, 0.939

16
Cc1ncc(F)cc1N C6H7FN2
C -1.2655 0.7002 1.6096
C -0.1402 0.2883 0.7102
N 1.1020 0.4766 1.1493
C 2.1341 0.1174 0.3815
C 1.9306 -0.4453 -0.8620
F 2.9864 -0.7964 -1.6118
C 0.6583 -0.6537 -1.3537
C -0.4121 -0.2772 -0.5504
N -1.7247 -0.5113 -0.9484
H -0.8561 1.0729 2.5429
H -1.8688 1.4919 1.1580
H -1.9286 -0.1404 1.8210
H 3.1331 0.2798 0.7597
H 0.5140 -1.0992 -2.3279
H -2.4092 0.0993 -0.5360
H -1.8534 -0.6028 -1.9419

Cc1ncc(F)cc1NS(=O)(=O)[C@]12CCCC[C@@H]1CCC2, C15H21FN2O2S

Frequencies (harmonic, cm-1): 24, 36, 44, 112, 130, 133, 153, 171, 184, 199, 224, 248, 261, 267, 291, 307, 321, 355, 361, 373, 382, 426, 446, 460, 469, 480, 484, 487, 524, 574, 597, 604, 635, 644, 682, 727, 742, 763, 793, 806, 839, 855, 877, 884, 911, 915, 927, 933, 936, 958, 989, 1026, 1033, 1035, 1058, 1078, 1090, 1094, 1115, 1140, 1149, 1160, 1180, 1182, 1205, 1222, 1225, 1236, 1262, 1281, 1288, 1292, 1299, 1311, 1320, 1332, 1337, 1355, 1368, 1372, 1375, 1383, 1394, 1409, 1415, 1427, 1460, 1485, 1490, 1492, 1494, 1496, 1501, 1502, 1510, 1519, 1524, 1628, 1648, 2954, 3014, 3022, 3023, 3049, 3049, 3054, 3067, 3075, 3080, 3080, 3089, 3095, 3110, 3117, 3117, 3138, 3157, 3198, 3240, 3607
Zero-point energy: 924.0 kJ/mol
Entropy at 298.15 K (vibrations below 60 cm^-1 counted as 60): 573.5 J/(mol K)
Rotational constants (GHz): 0.515, 0.221, 0.192

42
Cc1ncc(F)cc1NS(=O)(=O)[C@]12CCCC[C@@H]1CCC2 C15H21FN2O2S
C 0.1294 0.4125 -3.6846
C 1.2659 0.9523 -2.8678
N 1.8244 2.0905 -3.2798
C 2.8279 2.6166 -2.5761
C 3.3119 1.9949 -1.4414
F 4.3301 2.5502 -0.7712
C 2.7807 0.8032 -0.9937
C 1.7168 0.2794 -1.7192
N 1.1085 -0.9405 -1.3598
S 0.6620 -1.4272 0.1525
O 1.6995 -1.0171 1.0438
O 0.3506 -2.8106 -0.0129
C -0.8793 -0.5384 0.5274
C -0.6873 0.9750 0.3968
C 0.1581 1.5684 1.5300
C -0.3458 1.1648 2.9180
C -0.5311 -0.3482 3.0728
C -1.4142 -0.8416 1.9424
C -1.9012 -2.2825 1.8823
C -2.5085 -2.3941 0.4650
C -1.9797 -1.1763 -0.3386
H -0.7720 0.2925 -3.0798
H 0.3701 -0.5595 -4.1219
H -0.0794 1.1053 -4.4934
H 3.2567 3.5468 -2.9213
H 3.1723 0.3050 -0.1215
H 0.5689 -1.3983 -2.0774
H -1.6945 1.4003 0.4451
H -0.2802 1.2559 -0.5751
H 1.1942 1.2547 1.4180
H 0.1430 2.6556 1.4389
H -1.3112 1.6482 3.0985
H 0.3411 1.5423 3.6761
H 0.4313 -0.8584 3.0658
H -1.0115 -0.5646 4.0288
H -2.3213 -0.2190 1.9721
H -1.0753 -2.9805 2.0046
H -2.6326 -2.4850 2.6633
H -3.5964 -2.3662 0.5048
H -2.2169 -3.3260 -0.0100
H -2.7616 -0.4255 -0.4642
H -1.6434 -1.4549 -1.3371